# Acidities of CSC1CCC(=O)C(CO)C1 (computed, isolated molecules, 298.15 K, ±0.5 kcal/mol)

| ion formed | atom | deprotonation enthalpy (kcal/mol) |
| --- | --- | --- |
| CSC1C[CH-]C(=O)C(CO)C1 | C | 352.2 |
| CSC1CCC(=O)[C-](CO)C1 | C | 353.7 |
| CSC1CCC(=O)C(C[O-])C1 | O | 361.6 |